## Bonds broken and formed (computed, gas phase, 298.15 K, bond dissociation enthalpies in kcal/mol, ±0.5 kcal/mol)

N#CCC=CC=NCC#N + hydrogen chloride, Cl -> N#CCN=CC=CCl + acetonitrile, CC#N: ΔH 5.6 kcal/mol
  broken: C-C in N#CCC=CC=NCC#N 93.9, Cl-H in hydrogen chloride, Cl 103.0
  formed: C-Cl in N#CCN=CC=CCl 95.0, C-H in acetonitrile, CC#N 96.3